## Bonds broken and formed, computed (gas phase, 298.15 K, bond dissociation enthalpies in kcal/mol, from a machine-learned potential, ±0.5 kcal/mol)

COC(=O)N=CC=CC#N + Cl → CCl + N#CC=CC=NC(=O)O
Broken: C-O in COC(=O)N=CC=CC#N 88.2, Cl-H in Cl 103.0
Formed: C-Cl in CCl 83.6, O-H in N#CC=CC=NC(=O)O 109.4
ΔH = 191.2 - 193.0 = -1.8 kcal/mol